Reaction enthalpies from bond strengths (computed, gas phase, 298.15 K, bond dissociation enthalpies in kJ/mol, ±2 kJ/mol)

CCC#CCCO + Cl -> CCC#CCCCl + O
Broken: C-O in CCC#CCCO 403, Cl-H in Cl 431
Formed: C-Cl in CCC#CCCCl 358, O-H in O 496
ΔH = 834 - 854 = -20 kJ/mol

CCC#CCOC + N -> COCC#CCN + C
Broken: C-C in CCC#CCOC 329, N-H in N 449
Formed: C-N in COCC#CCN 309, C-H in C 438
ΔH = 778 - 747 = 31 kJ/mol

CCC#CCOC(C)=O + O -> CC(=O)OCC#CCO + C
Broken: C-C in CCC#CCOC(C)=O 330, O-H in O 496
Formed: C-O in CC(=O)OCC#CCO 339, C-H in C 438
ΔH = 826 - 777 = 49 kJ/mol

CCC#CCS(C)=O + C -> CC#CCC + CS(C)=O
Broken: C-C in CCC#CCS(C)=O 520, C-H in C 438
Formed: C-C in CC#CCC 523, C-H in CS(C)=O 425
ΔH = 958 - 948 = 10 kJ/mol